# Deprotonation enthalpies, calculated (isolated molecules, 298.15 K, ±1.9 kJ/mol)

## NCC(N)CC1CC1

| ion formed | atom | deprotonation enthalpy (kJ/mol) |
| --- | --- | --- |
| [NH-]C(CN)CC1CC1 | N | 1626.3 |
| [NH-]CC(N)CC1CC1 | N | 1638.4 |

## NCC(N)CCO

| ion formed | atom | deprotonation enthalpy (kJ/mol) |
| --- | --- | --- |
| NCC(N)CC[O-] | O | 1547.9 |
| [NH-]C(CN)CCO | N | 1570.5 |
| [NH-]CC(N)CCO | N | 1607.0 |

## NCC(N)CCl

| ion formed | atom | deprotonation enthalpy (kJ/mol) |
| --- | --- | --- |
| [NH-]C(CN)CCl | N | 1586.2 |
| [NH-]CC(N)CCl | N | 1611.4 |

## NCCC(N)CC(N)=O

| ion formed | atom | deprotonation enthalpy (kJ/mol) |
| --- | --- | --- |
| [NH-]C(=O)CC(N)CCN | N | 1488.0 |
| NCCC(N)[CH-]C(N)=O | C | 1552.5 |

## NCCC(N)CC1CC1

| ion formed | atom | deprotonation enthalpy (kJ/mol) |
| --- | --- | --- |
| [NH-]C(CCN)CC1CC1 | N | 1619.7 |
| [NH-]CCC(N)CC1CC1 | N | 1627.8 |

## NCCC(N)CN

| ion formed | atom | deprotonation enthalpy (kJ/mol) |
| --- | --- | --- |
| [NH-]CCC(N)CN | N | 1617.6 |
| [NH-]CC(N)CCN | N | 1622.2 |
| [NH-]C(CN)CCN | N | 1633.5 |